Vibrations (computed, gas phase, harmonic)

**NC\C=C/C=C/C=C/CN, C8H14N2**

Frequencies (harmonic, cm-1): 34, 43, 70, 96, 114, 181, 215, 231, 270, 289, 317, 326, 410, 474, 510, 542, 645, 760, 815, 847, 854, 889, 912, 933, 955, 997, 1021, 1025, 1045, 1083, 1137, 1151, 1165, 1174, 1196, 1234, 1263, 1299, 1314, 1320, 1338, 1351, 1400, 1422, 1458, 1510, 1513, 1636, 1656, 1658, 1692, 1701, 2992, 3020, 3054, 3059, 3135, 3144, 3146, 3154, 3166, 3173, 3501, 3503, 3590, 3593
Zero-point energy: 132.5 kcal/mol
Entropy at 298.15 K (vibrations below 60 cm^-1 counted as 60): 454.7 J/(mol K)
Rotational constants (GHz): 5.020, 0.319, 0.310

**NC/C=C/C=C/C=C/Cc1ccccc1, C14H17N**

Frequencies (harmonic, cm-1): 25, 30, 40, 50, 81, 93, 158, 172, 185, 230, 252, 280, 331, 335, 353, 397, 410, 471, 499, 533, 553, 629, 661, 712, 769, 769, 820, 826, 860, 863, 885, 908, 931, 948, 956, 987, 990, 999, 1005, 1021, 1027, 1051, 1072, 1085, 1099, 1145, 1165, 1171, 1192, 1198, 1201, 1232, 1236, 1287, 1320, 1324, 1333, 1334, 1344, 1362, 1371, 1389, 1395, 1483, 1488, 1494, 1534, 1633, 1642, 1655, 1664, 1694, 1699, 3020, 3043, 3054, 3087, 3127, 3133, 3134, 3137, 3146, 3156, 3170, 3171, 3186, 3195, 3207, 3496, 3581
Zero-point energy: 172.1 kcal/mol
Entropy at 298.15 K (vibrations below 60 cm^-1 counted as 60): 524.5 J/(mol K)
Rotational constants (GHz): 1.200, 0.175, 0.164